## Electron affinities of radicals (computed, isolated molecules, 298.15 K, machine-learned potential, ±2 kJ/mol)

| radical | anion | electron affinity (kJ/mol) |
| --- | --- | --- |
| [CH2]C(=O)OCC(C)(C)Cc1ccccc1 | [CH2-]C(=O)OCC(C)(C)Cc1ccccc1 | 187 |
| [CH2]C(=O)OCC(C)(C)Cl | [CH2-]C(=O)OCC(C)(C)Cl | 202 |
| [CH2]C(=O)OCC(C)(C)F | [CH2-]C(=O)OCC(C)(C)F | 195 |